Computed bond dissociation enthalpy by substituent (isolated molecules, 298.15 K, from a machine-learned potential, ±0.6 kcal/mol)

substituent,molecule,product,bond dissociation enthalpy (kcal/mol)
carbamoyl,CC(C)(C)c1cc2ccc(C(N)=O)cc2o1,CC(C)(C)c1cc2ccc(C(N)=O)[c]c2o1 + [H],113.2
tert-butyl,CC(C)(C)c1ccc2cc(C(C)(C)C)oc2c1,CC(C)(C)c1[c]c2oc(C(C)(C)C)cc2cc1 + [H],113.5
dimethylamino,CN(C)c1ccc2cc(C(C)(C)C)oc2c1,CN(C)c1[c]c2oc(C(C)(C)C)cc2cc1 + [H],113.8
acetyl,CC(=O)c1ccc2cc(C(C)(C)C)oc2c1,CC(=O)c1[c]c2oc(C(C)(C)C)cc2cc1 + [H],114.1
isopropyl,CC(C)c1ccc2cc(C(C)(C)C)oc2c1,CC(C)c1[c]c2oc(C(C)(C)C)cc2cc1 + [H],114.2
cyclopropyl,CC(C)(C)c1cc2ccc(C3CC3)cc2o1,CC(C)(C)c1cc2ccc(C3CC3)[c]c2o1 + [H],114.4
methylthio,CSc1ccc2cc(C(C)(C)C)oc2c1,CSc1[c]c2oc(C(C)(C)C)cc2cc1 + [H],114.5
vinyl,C=Cc1ccc2cc(C(C)(C)C)oc2c1,C=Cc1[c]c2oc(C(C)(C)C)cc2cc1 + [H],114.6
aminomethyl,CC(C)(C)c1cc2ccc(CN)cc2o1,CC(C)(C)c1cc2ccc(CN)[c]c2o1 + [H],114.6
ethyl,CCc1ccc2cc(C(C)(C)C)oc2c1,CCc1[c]c2oc(C(C)(C)C)cc2cc1 + [H],114.7
hydroxymethyl,CC(C)(C)c1cc2ccc(CO)cc2o1,CC(C)(C)c1cc2ccc(CO)[c]c2o1 + [H],114.9
acetoxy,CC(=O)Oc1ccc2cc(C(C)(C)C)oc2c1,CC(=O)Oc1[c]c2oc(C(C)(C)C)cc2cc1 + [H],115.4
acetamido,CC(=O)Nc1ccc2cc(C(C)(C)C)oc2c1,CC(=O)Nc1[c]c2oc(C(C)(C)C)cc2cc1 + [H],115.4
hydroxy,CC(C)(C)c1cc2ccc(O)cc2o1,CC(C)(C)c1cc2ccc(O)[c]c2o1 + [H],115.8
methoxycarbonyl,COC(=O)c1ccc2cc(C(C)(C)C)oc2c1,COC(=O)c1[c]c2oc(C(C)(C)C)cc2cc1 + [H],115.9
carboxy,CC(C)(C)c1cc2ccc(C(=O)O)cc2o1,CC(C)(C)c1cc2ccc(C(=O)O)[c]c2o1 + [H],116.0
ethynyl,C#Cc1ccc2cc(C(C)(C)C)oc2c1,C#Cc1[c]c2oc(C(C)(C)C)cc2cc1 + [H],116.2
chloro,CC(C)(C)c1cc2ccc(Cl)cc2o1,CC(C)(C)c1cc2ccc(Cl)[c]c2o1 + [H],116.6
fluoro,CC(C)(C)c1cc2ccc(F)cc2o1,CC(C)(C)c1cc2ccc(F)[c]c2o1 + [H],117.5
nitro,CC(C)(C)c1cc2ccc([N+](=O)[O-])cc2o1,CC(C)(C)c1cc2ccc([N+](=O)[O-])[c]c2o1 + [H],117.7